Conformers (calculated, isolated molecules, atoms numbered as in the SMILES, hydrogens last, machine-learned potential, ±0.4 kJ/mol):

**CC(=O)c1cc(N)c(CO[C@@H]2CCC[C@H]2C(F)(F)F)c(/C=N/O)c1**

conformer  shape                                                                                                                              ΔE (kJ/mol)
1          C1-C2-C4-C5 179°; C5-C6-N7-H29 -14°; C6-C8-C9-O10 -64°; C8-C9-O10-C11 -64°; C9-O10-C11-C12 -78°; hydrogen bond N7-H···O10 2.16 Å   0.0
2          C1-C2-C4-C5 -1°; C5-C6-N7-H29 -146°; C6-C8-C9-O10 -61°; C8-C9-O10-C11 -67°; C9-O10-C11-C12 -79°; hydrogen bond N7-H···O10 2.09 Å   0.4
3          C1-C2-C4-C5 -3°; C5-C6-N7-H29 -148°; C6-C8-C9-O10 -52°; C8-C9-O10-C11 -87°; C9-O10-C11-C12 -164°; hydrogen bond N7-H···O10 2.01 Å  6.4
4          C1-C2-C4-C5 -177°; C5-C6-N7-H29 -29°; C6-C8-C9-O10 44°; C8-C9-O10-C11 64°; C9-O10-C11-C12 -169°; hydrogen bond N7-H···O10 2.07 Å   6.5
5          C1-C2-C4-C5 -179°; C5-C6-N7-H29 14°; C6-C8-C9-O10 70°; C8-C9-O10-C11 170°; C9-O10-C11-C12 -166°; hydrogen bond N7-H···O10 2.20 Å   14.0

**CC(=O)c1cc(N)c(CO[C@@H]2CCC[C@H]2C(F)(F)F)c(/C=N\O)c1**

conformer  shape                                                                                                                             ΔE (kJ/mol)
1          C1-C2-C4-C5 -179°; C5-C6-N7-H29 146°; C6-C8-C9-O10 62°; C8-C9-O10-C11 64°; C9-O10-C11-C12 -101°; hydrogen bond N7-H···O10 2.19 Å  0.0
2          C1-C2-C4-C5 179°; C5-C6-N7-H29 142°; C6-C8-C9-O10 68°; C8-C9-O10-C11 -171°; C9-O10-C11-C12 -71°; hydrogen bond N7-H···O10 2.24 Å  1.0
3          C1-C2-C4-C5 0°; C5-C6-N7-H29 18°; C6-C8-C9-O10 48°; C8-C9-O10-C11 68°; C9-O10-C11-C12 -160°; hydrogen bond N7-H···O10 2.01 Å      2.3
4          C1-C2-C4-C5 -1°; C5-C6-N7-H29 17°; C6-C8-C9-O10 61°; C8-C9-O10-C11 180°; C9-O10-C11-C12 -79°; hydrogen bond N7-H···O10 2.09 Å     10.9

**C#Cc1cc(N(C)C)nnc1/N=N/[C@@H]1Cc2onnc2[C@@H](F)C1**

conformer  shape                                                          ΔE (kJ/mol)
1          C4-C5-N6-C7 168°; N10-C11-N12-N13 -44°; N12-N13-C14-C15 -123°  0.0
2          C4-C5-N6-C7 -14°; N10-C11-N12-N13 39°; N12-N13-C14-C15 -129°   0.2
3          C4-C5-N6-C7 169°; N10-C11-N12-N13 41°; N12-N13-C14-C15 -123°   0.5
4          C4-C5-N6-C7 -13°; N10-C11-N12-N13 141°; N12-N13-C14-C15 -120°  1.5

**O=C(/C=C(\O)S)Cc1cccs1**

conformer  shape                                                                                                                     ΔE (kJ/mol)
1          O1-C2-C3-C4 0°; C3-C4-O5-H14 0°; C3-C4-S6-H15 180°; O1-C2-C7-C8 -154°; C2-C7-C8-C9 -107°; hydrogen bond O5-H···O1 1.57 Å  0.0
2          O1-C2-C3-C4 -1°; C3-C4-O5-H14 0°; C3-C4-S6-H15 -179°; O1-C2-C7-C8 99°; C2-C7-C8-C9 -73°; hydrogen bond O5-H···O1 1.59 Å   2.2
3          O1-C2-C3-C4 0°; C3-C4-O5-H14 0°; C3-C4-S6-H15 0°; O1-C2-C7-C8 -162°; C2-C7-C8-C9 -102°; hydrogen bond O5-H···O1 1.56 Å    2.2
4          O1-C2-C3-C4 0°; C3-C4-O5-H14 0°; C3-C4-S6-H15 0°; O1-C2-C7-C8 -105°; C2-C7-C8-C9 72°; hydrogen bond O5-H···O1 1.59 Å      4.5
5          O1-C2-C3-C4 1°; C3-C4-O5-H14 0°; C3-C4-S6-H15 -179°; O1-C2-C7-C8 32°; C2-C7-C8-C9 -93°; hydrogen bond O5-H···O1 1.57 Å    6.3

**O/N=C/c1[nH]ncc1O[C@@](S)(OB(O)O)n1nnc(O)c1Cl**

conformer  shape                                                                                                                             ΔE (kJ/mol)
1          H23-O1-N2-C3 180°; N2-C3-C4-N5 -1°; C7-C8-O9-C10 25°; C8-O9-C10-S11 174°; O9-C10-S11-H27 -179°; hydrogen bond O15-H···N17 1.91 Å  0.0
2          H23-O1-N2-C3 -180°; N2-C3-C4-N5 -1°; C7-C8-O9-C10 60°; C8-O9-C10-S11 50°; O9-C10-S11-H27 173°                                     10.3
3          H23-O1-N2-C3 2°; N2-C3-C4-N5 -6°; C7-C8-O9-C10 76°; C8-O9-C10-S11 -169°; O9-C10-S11-H27 64°; hydrogen bond O15-H···N17 1.94 Å     19.9
4          H23-O1-N2-C3 -180°; N2-C3-C4-N5 -1°; C7-C8-O9-C10 -11°; C8-O9-C10-S11 68°; O9-C10-S11-H27 53°                                     21.8
5          H23-O1-N2-C3 -3°; N2-C3-C4-N5 6°; C7-C8-O9-C10 179°; C8-O9-C10-S11 -178°; O9-C10-S11-H27 -172°                                    40.4

**O/N=C\c1[nH]ncc1O[C@@](S)(OB(O)O)n1nnc(O)c1Cl**

conformer  shape                                                                                                                                                           ΔE (kJ/mol)
1          H23-O1-N2-C3 -180°; N2-C3-C4-N5 -1°; C7-C8-O9-C10 -3°; C8-O9-C10-S11 66°; O9-C10-S11-H27 60°; hydrogen bond N5-H···O1 2.11 Å; hydrogen bond O14-H···N17 2.23 Å  0.0
2          H23-O1-N2-C3 -180°; N2-C3-C4-N5 0°; C7-C8-O9-C10 27°; C8-O9-C10-S11 171°; O9-C10-S11-H27 169°; hydrogen bond N5-H···O1 2.11 Å                                   5.9
3          H23-O1-N2-C3 -180°; N2-C3-C4-N5 0°; C7-C8-O9-C10 -69°; C8-O9-C10-S11 -59°; O9-C10-S11-H27 -83°; hydrogen bond N5-H···O1 2.12 Å                                  17.4